**Conformers (calculated, gas phase, atoms numbered as in the SMILES, hydrogens last, from a machine-learned potential, ±0.4 kJ/mol)**

CC(C)(C)[C@@H]1C=C[C@@H]([C@H]2CO2)C=C1

conformer: shape | energy above the lowest (kJ/mol)
1: C1-C2-C5-C6 63°; C7-C8-C9-C10 -143° | 0.0
2: C1-C2-C5-C6 -57°; C7-C8-C9-C10 96° | 1.3
3: C1-C2-C5-C6 -60°; C7-C8-C9-C10 -27° | 9.7

CC(C)(C)[C@@H]1C=C[C@@H](CC#N)C=C1

1: C1-C2-C5-C6 -177°; C7-C8-C9-C10 -175° | 0.0
2: C1-C2-C5-C6 -176°; C7-C8-C9-C10 63° | 2.6

CC(C)(C)[C@@H]1C=C[C@H](CF)C=C1

1: C1-C2-C5-C6 -58°; C7-C8-C9-F10 62° | 0.0
2: C1-C2-C5-C6 63°; C7-C8-C9-F10 -63° | 3.7

CC(C)(C)[C@@H]1C=C[C@H](S)C=C1

1: C1-C2-C5-C6 63°; C7-C8-S9-H25 -64° | 0.0
2: C1-C2-C5-C6 -57°; C7-C8-S9-H25 72° | 6.2

CC(C)(C)[C@@H]1C=C[C@H](c2cccs2)C=C1

1: C1-C2-C5-C6 -176°; C7-C8-C9-C10 116° | 0.0
2: C1-C2-C5-C6 -177°; C7-C8-C9-C10 -50° | 2.9

CC(C)(C)[C@@H]1C=C[C@@H](c2cccs2)C=C1

1: C1-C2-C5-C6 -58°; C7-C8-C9-C10 -118° | 0.0
2: C1-C2-C5-C6 -57°; C7-C8-C9-C10 61° | 2.3